Heats of reaction (calculated, isolated molecules, 298.15 K, machine-learned potential, ±0.6 kcal/mol)

reaction: type, reaction enthalpy (kcal/mol), Gibbs energy of reaction (kcal/mol), log10 K
[N-]=[N+]=NCC(CF)=NO + O → [N-]=[N+]=NCC(=O)CF + NO: reverse of the oxime formation, 11.4, 9.8, -7.2
[N-]=[N+]=NCC(=O)C(F)Cl + Cl → [N-]=[N+]=NCC(=O)CF + ClCl: reverse of the chlorination of a saturated carbon, 27.5, 26.7, -19.6
CN=C(CF)CN=[N+]=[N-] + O → [N-]=[N+]=NCC(=O)CF + CN: reverse of the imine formation with methylamine, 0.4, -0.6, 0.4
N#CC(O)(CF)CN=[N+]=[N-] → [N-]=[N+]=NCC(=O)CF + C#N: reverse of the addition of hydrogen cyanide to the carbonyl group, 13.0, 1.3, -1.0
[N-]=[N+]=NCC(O)CF → [N-]=[N+]=NCC(=O)CF + [H][H]: reverse of the hydrogenation of the C=O bond, 19.6, 10.4, -7.6
[N-]=[N+]=NC(Cl)C(=O)CF + Cl → [N-]=[N+]=NCC(=O)CF + ClCl: reverse of the chlorination of a saturated carbon, 27.8, 26.9, -19.7
CCN=[N+]=[N-] + O=CCF → [N-]=[N+]=NCC(=O)CF + C: reverse of the exchange of groups with methane, -7.3, -4.8, 3.5
NCC(=O)CF + N#N → [N-]=[N+]=NCC(=O)CF + [H][H]: reverse of the reduction of the azide with hydrogen, 79.1, 81.5, -59.7
CC(=O)OC1CCCC(C(O)O)O1 → CC(=O)OC1CCCC(C=O)O1 + O: reverse of the hydration of the carbonyl group, 8.9, -3.0, 2.2
CC(=O)OC1CCCC(C(O)C#N)O1 → CC(=O)OC1CCCC(C=O)O1 + C#N: reverse of the addition of hydrogen cyanide to the carbonyl group, 15.9, 4.2, -3.1
COC(O)C1CCCC(OC(C)=O)O1 → CC(=O)OC1CCCC(C=O)O1 + CO: reverse of the addition of methanol to the carbonyl group, 12.8, -0.3, 0.2
CN=CC1CCCC(OC(C)=O)O1 + O → CC(=O)OC1CCCC(C=O)O1 + CN: reverse of the imine formation with methylamine, 5.5, 3.9, -2.9
CC(=O)OC1CCCC(Cl)(C=O)O1 + Cl → CC(=O)OC1CCCC(C=O)O1 + ClCl: reverse of the chlorination of a saturated carbon, 28.7, 27.6, -20.2
CC(=O)OC1CCCC(C=NO)O1 + O → CC(=O)OC1CCCC(C=O)O1 + NO: reverse of the oxime formation, 12.3, 10.6, -7.8
CC(=O)O + O=CC1CCCC(O)O1 → CC(=O)OC1CCCC(C=O)O1 + O: reverse of the hydrolysis of the C(=O)-O bond, -0.6, 0.7, -0.5
CC(=O)OC1CCCC(CO)O1 → CC(=O)OC1CCCC(C=O)O1 + [H][H]: reverse of the hydrogenation of the C=O bond, 20.4, 11.3, -8.3
OCc1cc(O)ccn1 → O=Cc1cc(O)ccn1 + [H][H]: reverse of the hydrogenation of the C=O bond, 17.3, 8.7, -6.4
N#CC(O)c1cc(O)ccn1 → O=Cc1cc(O)ccn1 + C#N: reverse of the addition of hydrogen cyanide to the carbonyl group, 12.3, 1.1, -0.8
COC(O)c1cc(O)ccn1 → O=Cc1cc(O)ccn1 + CO: reverse of the addition of methanol to the carbonyl group, 10.9, -1.9, 1.4
O=Cc1cc(O)c([N+](=O)[O-])cn1 + O → O=Cc1cc(O)ccn1 + O[N+](=O)[O-]: reverse of the nitration of the aromatic ring with nitric acid, 29.7, 27.9, -20.5
Oc1ccnc(C(O)O)c1 → O=Cc1cc(O)ccn1 + O: reverse of the hydration of the carbonyl group, 5.9, -5.4, 4.0
O=Cc1nccc(O)c1Cl + Cl → O=Cc1cc(O)ccn1 + ClCl: reverse of the chlorination of the aromatic ring, 25.9, 25.3, -18.5
O=Cc1nccc(O)c1[N+](=O)[O-] + O → O=Cc1cc(O)ccn1 + O[N+](=O)[O-]: reverse of the nitration of the aromatic ring with nitric acid, 22.4, 20.7, -15.1
O=C(O)c1cc(O)ccn1 + O → O=Cc1cc(O)ccn1 + OO: reverse of the oxidation of the C(=O)-H group with hydrogen peroxide, 88.4, 86.6, -63.5
O=Cc1ncncn1 + [H][H] → OCc1ncncn1: reverse of the loss of hydrogen from the alcohol, -24.3, -15.6, 11.4
CO + Cc1ncncn1 → OCc1ncncn1 + C: reverse of the exchange of groups with methane, -5.3, -2.8, 2.0
O=[N+]([O-])c1ncnc(CO)n1 + O → OCc1ncncn1 + O[N+](=O)[O-]: reverse of the nitration of the aromatic ring with nitric acid, 21.9, 20.7, -15.2
OCc1ncnc(Cl)n1 + Cl → OCc1ncncn1 + ClCl: reverse of the chlorination of the aromatic ring, 29.7, 29.2, -21.4
OC(Cl)c1ncncn1 + Cl → OCc1ncncn1 + ClCl: reverse of the chlorination of a saturated carbon, 31.1, 30.2, -22.1
C1=C2CCCC12 + Cl → ClC1C2CCCC12: reverse of the loss of hydrogen chloride, -52.8, -41.5, 30.4
ClC1(Cl)C2CCCC21 + Cl → ClC1C2CCCC12 + ClCl: reverse of the chlorination of a saturated carbon, 25.6, 25.0, -18.3
OC1C2CCCC12 + Cl → ClC1C2CCCC12 + O: reverse of the exchange of chlorine for hydroxyl, -5.4, -5.9, 4.3
ClC1CCC2C(Cl)C12 + Cl → ClC1C2CCCC12 + ClCl: reverse of the chlorination of a saturated carbon, 31.1, 30.5, -22.4
ClCC1CCCC1 → ClC1C2CCCC12 + [H][H]: reverse of the opening of the three-membered ring with hydrogen, 34.7, 27.5, -20.2
ClC1CCCCC1 → ClC1C2CCCC12 + [H][H]: reverse of the opening of the three-membered ring with hydrogen, 42.3, 33.7, -24.7